Enthalpies of homolysis, calculated (isolated molecules, 298.15 K, some bonds left out, ±2 kJ/mol):

**FC(F)(F)N1CCN(C2CC2)CC1**

bond	radicals formed	enthalpy of homolysis (kJ/mol)
C-F	[F] (fluorine atom) + F[C](F)N1CCN(C2CC2)CC1	523.9
C-H	FC(F)(F)N1CCN(C2[CH]C2)CC1 + [H] (hydrogen atom)	458.6
C-H	FC(F)(F)N1CCN([C]2CC2)CC1 + [H] (hydrogen atom)	419.0
C-N	F[C](F)F + C1CN(C2CC2)CC[N]1	408.9
C-H	FC(F)(F)N1[CH]CN(C2CC2)CC1 + [H] (hydrogen atom)	403.4
C-H	FC(F)(F)N1C[CH]N(C2CC2)CC1 + [H] (hydrogen atom)	400.0
C-N	FC(F)(F)N1CC[N]CC1 + [CH]1CC1	389.4

**NC(=O)c1cc2ccc(C(F)(F)F)cc2o1**

bond	radicals formed	enthalpy of homolysis (kJ/mol)
C-H	NC(=O)c1[c]c2ccc(C(F)(F)F)cc2o1 + [H] (hydrogen atom)	510.1
C-F	NC(=O)c1cc2ccc([C](F)F)cc2o1 + [F] (fluorine atom)	493.6
C-H	NC(=O)c1cc2ccc(C(F)(F)F)[c]c2o1 + [H] (hydrogen atom)	488.1
C-H	NC(=O)c1cc2c[c]c(C(F)(F)F)cc2o1 + [H] (hydrogen atom)	479.7
C-H	NC(=O)c1cc2[c]cc(C(F)(F)F)cc2o1 + [H] (hydrogen atom)	478.5
N-H	[NH]C(=O)c1cc2ccc(C(F)(F)F)cc2o1 + [H] (hydrogen atom)	476.6
C-C	NC(=O)c1cc2cc[c]cc2o1 + F[C](F)F	462.0
C-C	N[C]=O + FC(F)(F)c1ccc2c[c]oc2c1	457.2
C-N	[NH2] (amino radical) + O=[C]c1cc2ccc(C(F)(F)F)cc2o1	425.8

**COC(=O)C(=O)B(O)O**

bond	radicals formed	enthalpy of homolysis (kJ/mol)
O-H	COC(=O)C(=O)B([O])O + [H] (hydrogen atom)	491.3
C-H	[CH2]OC(=O)C(=O)B(O)O + [H] (hydrogen atom)	417.9
C-B	COC(=O)[C]=O + O[B]O	392.8
C-O	C[O] (methoxy radical) + O=[C]C(=O)B(O)O	379.1
C-C	CO[C]=O + O=[C]B(O)O	319.7

**COC1CNC1P(C)C**

bond	radicals formed	enthalpy of homolysis (kJ/mol)
C-H	[CH2]P(C)C1NCC1OC + [H] (hydrogen atom)	412.0
C-H	[CH2]OC1CNC1P(C)C + [H] (hydrogen atom)	404.6
C-H	CO[C]1CNC1P(C)C + [H] (hydrogen atom)	401.6
C-H	COC1[CH]NC1P(C)C + [H] (hydrogen atom)	396.8
N-H	COC1C[N]C1P(C)C + [H] (hydrogen atom)	385.1
C-H	COC1CN[C]1P(C)C + [H] (hydrogen atom)	376.4
C-O	C[O] (methoxy radical) + CP(C)C1[CH]CN1	369.2
C-P	COC1CNC1[P]C + [CH3] (methyl radical)	313.1
C-P	COC1[CH]NC1 + C[P]C	288.8